Bonds broken and formed (computed, gas phase, 298.15 K, bond dissociation enthalpies in kJ/mol, ±2 kJ/mol)

NC1CC(=O)N(C=O)C1 + F (hydrogen fluoride) -> O=CN1CC(F)CC1=O + N (ammonia): ΔH 11.2 kJ/mol
  broken: C-N in NC1CC(=O)N(C=O)C1 357.1, F-H in F (hydrogen fluoride) 570.3
  formed: C-F in O=CN1CC(F)CC1=O 467.6, N-H in N (ammonia) 448.6

CCOC(=O)C(O)c1ccccc1 + Br (hydrogen bromide) -> O=C(OCBr)C(O)c1ccccc1 + C (methane): ΔH 24.1 kJ/mol
  broken: C-C in CCOC(=O)C(O)c1ccccc1 382.3, Br-H in Br (hydrogen bromide) 364.7
  formed: C-Br in O=C(OCBr)C(O)c1ccccc1 284.9, C-H in C (methane) 438.0